Calculated tautomers (gas phase, 298.15 K, ±0.2 to 0.7 kcal/mol)

| tautomer A | tautomer B | ΔH (A to B) (kcal/mol) | ΔG (A to B) (kcal/mol) |
| --- | --- | --- | --- |
| CC(=O)OCOC(=O)C(O)c1ccccc1 | CC(=O)OCOC(O)=C(O)c1ccccc1 | 23.1 | 22.6 |
| CC(=O)OCOC(=O)C(O)c1ccccc1 | C=C(O)OCOC(O)C(=O)c1ccccc1 | 36.7 | 36.6 |
| CC(=O)OCOC(=O)C(O)c1ccccc1 | C=C(O)OCOC(O)=C(O)c1ccccc1 | 50.7 | 50.6 |
| CC(=O)OCOC(=O)C(O)c1ccccc1 | C=C(O)OCOC(=O)C(O)c1ccccc1 | 27.6 | 28.2 |
| CC(=O)c1ccno1 | C=C(O)c1ccno1 | 10.5 | 11.0 |
| N#Cc1ccc(COC(=S)CC(F)F)cc1 | N#Cc1ccc(COC(S)=CC(F)F)cc1 | 14.1 | 13.7 |
| NC(=S)CCl | N=C(S)CCl | 10.4 | 10.1 |
| NC(=S)CCl | NC(S)=CCl | 12.7 | 12.7 |
| Cc1nnnc(Br)c1O | CC1N=NN=C(Br)C1=O | 24.6 | 24.2 |
| Cc1nnnc(Br)c1O | Cc1n[nH]nc(Br)c1=O | -4.0 | -4.0 |
| CC(=O)ONC(=O)N[N+](=O)[O-] | CC(=O)ONC(O)=N[N+](=O)[O-] | 6.0 | 6.3 |
| CC(=O)ONC(=O)N[N+](=O)[O-] | C=C(O)ONC(=O)N[N+](=O)[O-] | 25.0 | 25.8 |
| CC(=O)ONC(=O)N[N+](=O)[O-] | C=C(O)ONC(O)=N[N+](=O)[O-] | 34.6 | 35.2 |
| CC(=O)ONC(=O)N[N+](=O)[O-] | C=C(O)ON=C(O)N[N+](=O)[O-] | 34.8 | 35.0 |
| CS(=O)(=O)C(CCl)=NO | CS(=O)(=O)C(CCl)N=O | 14.0 | 13.3 |